Proton affinities, computed (isolated molecules, 298.15 K, machine-learned potential, ±0.5 kcal/mol)

CCCC(=O)N(C)CO:

ion formed	atom	proton affinity (kcal/mol)
CCCC(=[OH+])N(C)CO	O	215.8

CCCC(=O)N(C)COc1ccccc1:

ion formed	atom	proton affinity (kcal/mol)
CCCC(=[OH+])N(C)COc1ccccc1	O	217.5

CCCC(=O)N(C)CS:

ion formed	atom	proton affinity (kcal/mol)
CCCC(=[OH+])N(C)CS	O	216.4